Effects of one substituent (computed, isolated molecules, 298.15 K, ±0.5 kcal/mol):

Bond dissociation enthalpy:

| substituent | molecule | product | bond dissociation enthalpy (kcal/mol) |
| --- | --- | --- | --- |
| bromo | C=CCC(=O)NCBr | C=CC[C]=O + [NH]CBr | 95.1 |
| dimethylphosphino | C=CCC(=O)NCP(C)C | C=CC[C]=O + CP(C)C[NH] | 96.0 |
| H | C=CCC(=O)NC | C=CC[C]=O + C[NH] | 96.2 |
| fluoro | C=CCC(=O)NCF | C=CC[C]=O + [NH]CF | 96.2 |
| methyl | C=CCC(=O)NCC | C=CC[C]=O + CC[NH] | 96.4 |
| cyclopropyl | C=CCC(=O)NCC1CC1 | C=CC[C]=O + [NH]CC1CC1 | 96.5 |
| isopropyl | C=CCC(=O)NCC(C)C | C=CC[C]=O + CC(C)C[NH] | 96.7 |
| hydroxymethyl | C=CCC(=O)NCCO | C=CC[C]=O + [NH]CCO | 96.8 |
| chloro | C=CCC(=O)NCCl | C=CC[C]=O + [NH]CCl | 96.8 |
| nitro | C=CCC(=O)NC[N+](=O)[O-] | C=CC[C]=O + [NH]C[N+](=O)[O-] | 97.0 |
| carboxy | C=CCC(=O)NCC(=O)O | C=CC[C]=O + [NH]CC(=O)O | 97.0 |
| carbamoyl | C=CCC(=O)NCC(N)=O | C=CC[C]=O + [NH]CC(N)=O | 97.1 |
| methoxycarbonyl | C=CCC(=O)NCC(=O)OC | C=CC[C]=O + COC(=O)C[NH] | 97.1 |
| aminomethyl | C=CCC(=O)NCCN | C=CC[C]=O + [NH]CCN | 97.2 |
| dimethylamino | C=CCC(=O)NCN(C)C | C=CC[C]=O + CN(C)C[NH] | 97.2 |
| ethyl | C=CCC(=O)NCCC | C=CC[C]=O + CCC[NH] | 97.3 |
| ethynyl | C#CCNC(=O)CC=C | C#CC[NH] + C=CC[C]=O | 97.3 |
| mercapto | C=CCC(=O)NCS | C=CC[C]=O + [NH]CS | 97.4 |
| cyano | C=CCC(=O)NCC#N | C=CC[C]=O + N#CC[NH] | 97.4 |
| tert-butyl | C=CCC(=O)NCC(C)(C)C | C=CC[C]=O + CC(C)(C)C[NH] | 97.5 |
| vinyl | C=CCNC(=O)CC=C | C=CC[NH] + C=CC[C]=O | 97.5 |
| methylthio | C=CCC(=O)NCSC | C=CC[C]=O + CSC[NH] | 97.5 |
| amino | C=CCC(=O)NCN | C=CC[C]=O + [NH]CN | 97.6 |
| acetyl | C=CCC(=O)NCC(C)=O | C=CC[C]=O + CC(=O)C[NH] | 97.8 |
| phenoxy | C=CCC(=O)NCOc1ccccc1 | C=CC[C]=O + [NH]COc1ccccc1 | 97.8 |
| methoxy | C=CCC(=O)NCOC | C=CC[C]=O + COC[NH] | 97.8 |
| 4-chlorophenyl | C=CCC(=O)NCc1ccc(Cl)cc1 | C=CC[C]=O + [NH]Cc1ccc(Cl)cc1 | 97.9 |
| phenyl | C=CCC(=O)NCc1ccccc1 | C=CC[C]=O + [NH]Cc1ccccc1 | 97.9 |
| formyl | C=CCC(=O)NCC=O | C=CC[C]=O + [NH]CC=O | 98.1 |
| trifluoromethyl | C=CCC(=O)NCC(F)(F)F | C=CC[C]=O + [NH]CC(F)(F)F | 98.2 |
| methylsulfonyl | C=CCC(=O)NCS(C)(=O)=O | C=CC[C]=O + CS(=O)(=O)C[NH] | 98.4 |
| hydroxy | C=CCC(=O)NCO | C=CC[C]=O + [NH]CO | 98.4 |
| benzyl | C=CCC(=O)NCCc1ccccc1 | C=CC[C]=O + [NH]CCc1ccccc1 | 98.5 |
| acetoxy | C=CCC(=O)NCOC(C)=O | C=CC[C]=O + CC(=O)OC[NH] | 98.6 |
| acetamido | C=CCC(=O)NCNC(C)=O | C=CC[C]=O + CC(=O)NC[NH] | 99.3 |

Proton affinity:

| substituent | molecule | product | proton affinity (kcal/mol) |
| --- | --- | --- | --- |
| nitro | O=[N+]([O-])c1c[nH]c(Cl)n1 | O=[N+]([O-])c1c[nH]c(Cl)[nH+]1 | 204.8 |
| cyano | N#Cc1c[nH]c(Cl)n1 | N#Cc1c[nH]c(Cl)[nH+]1 | 205.7 |
| trifluoromethyl | FC(F)(F)c1c[nH]c(Cl)n1 | FC(F)(F)c1c[nH]c(Cl)[nH+]1 | 208.9 |
| fluoro | Fc1c[nH]c(Cl)n1 | Fc1c[nH]c(Cl)[nH+]1 | 209.8 |
| methylsulfonyl | CS(=O)(=O)c1c[nH]c(Cl)n1 | CS(=O)(=O)c1c[nH]c(Cl)[nH+]1 | 213.4 |
| chloro | Clc1c[nH]c(Cl)n1 | Clc1c[nH]c(Cl)[nH+]1 | 213.9 |
| formyl | O=Cc1c[nH]c(Cl)n1 | O=Cc1c[nH]c(Cl)[nH+]1 | 214.2 |
| bromo | Clc1nc(Br)c[nH]1 | Clc1[nH]cc(Br)[nH+]1 | 215.0 |
| carbamoyl | NC(=O)c1c[nH]c(Cl)n1 | NC(=O)c1c[nH]c(Cl)[nH+]1 | 215.7 |
| carboxy | O=C(O)c1c[nH]c(Cl)n1 | O=C(O)c1c[nH]c(Cl)[nH+]1 | 215.7 |
| hydroxy | Oc1c[nH]c(Cl)n1 | Oc1c[nH]c(Cl)[nH+]1 | 216.4 |
| acetyl | CC(=O)c1c[nH]c(Cl)n1 | CC(=O)c1c[nH]c(Cl)[nH+]1 | 217.8 |
| ethynyl | C#Cc1c[nH]c(Cl)n1 | C#Cc1c[nH]c(Cl)[nH+]1 | 218.9 |
| H | Clc1ncc[nH]1 | Clc1[nH]cc[nH+]1 | 219.9 |
| acetoxy | CC(=O)Oc1c[nH]c(Cl)n1 | CC(=O)Oc1c[nH]c(Cl)[nH+]1 | 220.0 |
| methoxycarbonyl | COC(=O)c1c[nH]c(Cl)n1 | COC(=O)c1c[nH]c(Cl)[nH+]1 | 220.2 |
| methylthio | CSc1c[nH]c(Cl)n1 | CSc1c[nH]c(Cl)[nH+]1 | 221.1 |
| methoxy | COc1c[nH]c(Cl)n1 | COc1c[nH]c(Cl)[nH+]1 | 221.4 |
| vinyl | C=Cc1c[nH]c(Cl)n1 | C=Cc1c[nH]c(Cl)[nH+]1 | 221.5 |
| amino | Nc1c[nH]c(Cl)n1 | Nc1c[nH]c(Cl)[nH+]1 | 222.1 |
| acetamido | CC(=O)Nc1c[nH]c(Cl)n1 | CC(=O)Nc1c[nH]c(Cl)[nH+]1 | 223.0 |
| phenyl | Clc1nc(-c2ccccc2)c[nH]1 | Clc1[nH]cc(-c2ccccc2)[nH+]1 | 223.0 |
| methyl | Cc1c[nH]c(Cl)n1 | Cc1c[nH]c(Cl)[nH+]1 | 223.6 |
| hydroxymethyl | OCc1c[nH]c(Cl)n1 | OCc1c[nH]c(Cl)[nH+]1 | 223.6 |
| ethyl | CCc1c[nH]c(Cl)n1 | CCc1c[nH]c(Cl)[nH+]1 | 224.2 |
| dimethylamino | CN(C)c1c[nH]c(Cl)n1 | CN(C)c1c[nH]c(Cl)[nH+]1 | 224.8 |
| isopropyl | CC(C)c1c[nH]c(Cl)n1 | CC(C)c1c[nH]c(Cl)[nH+]1 | 224.9 |
| tert-butyl | CC(C)(C)c1c[nH]c(Cl)n1 | CC(C)(C)c1c[nH]c(Cl)[nH+]1 | 225.5 |
| cyclopropyl | Clc1nc(C2CC2)c[nH]1 | Clc1[nH]cc(C2CC2)[nH+]1 | 226.4 |
| benzyl | Clc1nc(Cc2ccccc2)c[nH]1 | Clc1[nH]cc(Cc2ccccc2)[nH+]1 | 227.2 |
| aminomethyl | NCc1c[nH]c(Cl)n1 | NCc1c[nH]c(Cl)[nH+]1 | 227.6 |

| substituent | molecule | product | proton affinity (kcal/mol) |
| --- | --- | --- | --- |
| cyano | N#Cc1cnc(C(F)(F)F)cn1 | N#Cc1cnc(C(F)(F)F)c[nH+]1 | 188.3 |
| nitro | O=[N+]([O-])c1cnc(C(F)(F)F)cn1 | O=[N+]([O-])c1cnc(C(F)(F)F)c[nH+]1 | 188.4 |
| fluoro | Fc1cnc(C(F)(F)F)cn1 | Fc1cnc(C(F)(F)F)c[nH+]1 | 190.2 |
| chloro | FC(F)(F)c1cnc(Cl)cn1 | FC(F)(F)c1c[nH+]c(Cl)cn1 | 195.7 |
| methylsulfonyl | CS(=O)(=O)c1cnc(C(F)(F)F)cn1 | CS(=O)(=O)c1cnc(C(F)(F)F)c[nH+]1 | 196.9 |
| bromo | FC(F)(F)c1cnc(Br)cn1 | FC(F)(F)c1c[nH+]c(Br)cn1 | 197.1 |
| formyl | O=Cc1cnc(C(F)(F)F)cn1 | O=Cc1cnc(C(F)(F)F)c[nH+]1 | 198.2 |
| hydroxy | Oc1cnc(C(F)(F)F)cn1 | Oc1cnc(C(F)(F)F)c[nH+]1 | 198.2 |
| carboxy | O=C(O)c1cnc(C(F)(F)F)cn1 | O=C(O)c1cnc(C(F)(F)F)c[nH+]1 | 199.6 |
| H | FC(F)(F)c1cnccn1 | FC(F)(F)c1c[nH+]ccn1 | 200.8 |
| mercapto | FC(F)(F)c1cnc(S)cn1 | FC(F)(F)c1c[nH+]c(S)cn1 | 201.2 |
| carbamoyl | NC(=O)c1cnc(C(F)(F)F)cn1 | NC(=O)c1cnc(C(F)(F)F)c[nH+]1 | 202.3 |
| ethynyl | C#Cc1cnc(C(F)(F)F)cn1 | C#Cc1cnc(C(F)(F)F)c[nH+]1 | 203.1 |
| methoxy | COc1cnc(C(F)(F)F)cn1 | COc1cnc(C(F)(F)F)c[nH+]1 | 203.3 |
| acetyl | CC(=O)c1cnc(C(F)(F)F)cn1 | CC(=O)c1cnc(C(F)(F)F)c[nH+]1 | 203.8 |
| methyl | Cc1cnc(C(F)(F)F)cn1 | Cc1cnc(C(F)(F)F)c[nH+]1 | 204.9 |
| methylthio | CSc1cnc(C(F)(F)F)cn1 | CSc1cnc(C(F)(F)F)c[nH+]1 | 205.3 |
| vinyl | C=Cc1cnc(C(F)(F)F)cn1 | C=Cc1cnc(C(F)(F)F)c[nH+]1 | 205.9 |
| methoxycarbonyl | COC(=O)c1cnc(C(F)(F)F)cn1 | COC(=O)c1cnc(C(F)(F)F)c[nH+]1 | 206.7 |
| acetoxy | CC(=O)Oc1cnc(C(F)(F)F)cn1 | CC(=O)Oc1cnc(C(F)(F)F)c[nH+]1 | 206.8 |
| ethyl | CCc1cnc(C(F)(F)F)cn1 | CCc1cnc(C(F)(F)F)c[nH+]1 | 207.3 |
| amino | Nc1cnc(C(F)(F)F)cn1 | Nc1cnc(C(F)(F)F)c[nH+]1 | 207.6 |
| cyclopropyl | FC(F)(F)c1cnc(C2CC2)cn1 | FC(F)(F)c1c[nH+]c(C2CC2)cn1 | 208.4 |
| isopropyl | CC(C)c1cnc(C(F)(F)F)cn1 | CC(C)c1cnc(C(F)(F)F)c[nH+]1 | 208.4 |
| hydroxymethyl | OCc1cnc(C(F)(F)F)cn1 | OCc1cnc(C(F)(F)F)c[nH+]1 | 209.3 |
| phenyl | FC(F)(F)c1cnc(-c2ccccc2)cn1 | FC(F)(F)c1c[nH+]c(-c2ccccc2)cn1 | 210.3 |
| tert-butyl | CC(C)(C)c1cnc(C(F)(F)F)cn1 | CC(C)(C)c1cnc(C(F)(F)F)c[nH+]1 | 210.7 |
| acetamido | CC(=O)Nc1cnc(C(F)(F)F)cn1 | CC(=O)Nc1cnc(C(F)(F)F)c[nH+]1 | 212.2 |
| benzyl | FC(F)(F)c1cnc(Cc2ccccc2)cn1 | FC(F)(F)c1c[nH+]c(Cc2ccccc2)cn1 | 213.3 |
| aminomethyl | NCc1cnc(C(F)(F)F)cn1 | NCc1cnc(C(F)(F)F)c[nH+]1 | 215.4 |
| dimethylamino | CN(C)c1cnc(C(F)(F)F)cn1 | CN(C)c1cnc(C(F)(F)F)c[nH+]1 | 215.5 |